A distorted molecule, computed forces (eV/Å, ±0.009) and positions (Å). Atoms in the order of the SMILES, hydrogens last

CO[SiH2]C1CC1

Energy above the relaxed shape: 0.97 eV

atom Fx Fy Fz x y z
C1 1.59 1.95 2.22 -2.44 0.29 -0.31
O2 -0.41 0.15 0.47 -1.57 0.28 -1.42
Si3 0.18 -0.04 0.07 -0.05 -0.34 -1.31
C4 -0.02 0.01 0.02 0.97 0.51 -0.04
C5 0.03 0.02 -0.01 0.91 0.04 1.40
C6 0.00 -0.01 -0.01 2.12 -0.27 0.58
H7 0.19 0.16 0.23 -2.62 -0.71 0.07
H8 0.13 0.24 0.18 -3.39 0.71 -0.64
H9 -1.65 -2.46 -3.15 -1.92 1.09 0.74
H10 -0.02 0.00 0.00 0.52 -0.21 -2.66
H11 -0.01 0.00 0.00 -0.11 -1.76 -0.89
H12 0.00 0.00 -0.01 1.16 1.57 -0.16
H13 -0.02 -0.01 0.00 0.25 -0.78 1.64
H14 -0.01 -0.01 -0.01 1.00 0.79 2.18
H15 0.00 0.00 0.00 3.03 0.27 0.79
H16 0.00 0.00 0.00 2.27 -1.29 0.27